Deprotonation enthalpies (computed, isolated molecules, 298.15 K, from a machine-learned potential, ±0.6 kcal/mol)

O=C(O)c1c[nH]c([N+](=O)[O-])n1

| ion formed | atom | deprotonation enthalpy (kcal/mol) |
| --- | --- | --- |
| O=C(O)c1c[n-]c([N+](=O)[O-])n1 | N | 312.4 |
| O=C([O-])c1c[nH]c([N+](=O)[O-])n1 | O | 334.7 |

O=C(CO)ON=Cc1ccc(C(F)(F)F)cc1

| ion formed | atom | deprotonation enthalpy (kcal/mol) |
| --- | --- | --- |
| O=C([CH-]O)ON=Cc1ccc(C(F)(F)F)cc1 | C | 359.2 |
| O=C(C[O-])ON=Cc1ccc(C(F)(F)F)cc1 | O | 359.6 |